## Computed reaction thermochemistry (isolated molecules, 298.15 K, machine-learned potential, ±1.1 kcal/mol)

{"reaction": "COc1ccc([N+](=O)[O-])cc1C + nitric acid, O[N+](=O)[O-] ⇌ COc1ccc([N+](=O)[O-])c([N+](=O)[O-])c1C + water, O", "type": "nitration of the aromatic ring with nitric acid", "delta_h_kcal_per_mol": -18.9, "delta_g_kcal_per_mol": -17.6}
{"reaction": "COc1ccc([N+](=O)[O-])cc1C + chlorine, ClCl ⇌ Cc1cc([N+](=O)[O-])ccc1OCCl + hydrogen chloride, Cl", "type": "chlorination of a saturated carbon", "delta_h_kcal_per_mol": -29.2, "delta_g_kcal_per_mol": -28.5}
{"reaction": "COc1ccc([N+](=O)[O-])cc1C + 3 hydrogen, [H][H] ⇌ COc1ccc(N)cc1C + 2 water, O", "type": "reduction of the nitro group with hydrogen", "delta_h_kcal_per_mol": -105.9, "delta_g_kcal_per_mol": -102.9}
{"reaction": "COc1ccc([N+](=O)[O-])cc1C + chlorine, ClCl ⇌ COc1cc(Cl)c([N+](=O)[O-])cc1C + hydrogen chloride, Cl", "type": "chlorination of the aromatic ring", "delta_h_kcal_per_mol": -22.1, "delta_g_kcal_per_mol": -21.6}
{"reaction": "COc1ccc([N+](=O)[O-])cc1C + chlorine, ClCl ⇌ COc1c(C)cc([N+](=O)[O-])cc1Cl + hydrogen chloride, Cl", "type": "chlorination of the aromatic ring", "delta_h_kcal_per_mol": -23.5, "delta_g_kcal_per_mol": -23.5}
{"reaction": "COc1ccc([N+](=O)[O-])cc1C + nitric acid, O[N+](=O)[O-] ⇌ COc1cc([N+](=O)[O-])c([N+](=O)[O-])cc1C + water, O", "type": "nitration of the aromatic ring with nitric acid", "delta_h_kcal_per_mol": -19.5, "delta_g_kcal_per_mol": -18.1}
{"reaction": "COc1ccc([N+](=O)[O-])cc1C + chlorine, ClCl ⇌ COc1ccc([N+](=O)[O-])cc1CCl + hydrogen chloride, Cl", "type": "chlorination of a saturated carbon", "delta_h_kcal_per_mol": -25.9, "delta_g_kcal_per_mol": -25.4}
{"reaction": "COc1ccc2c(c1)SCCCC2C(O)c1ccccn1 + chlorine, ClCl ⇌ COc1ccc2c(c1)SCCCC2C(O)c1cccc(Cl)n1 + hydrogen chloride, Cl", "type": "chlorination of the aromatic ring", "delta_h_kcal_per_mol": -29.3, "delta_g_kcal_per_mol": -28.6}
{"reaction": "COc1ccc2c(c1)SCCCC2C(O)c1ccccn1 + chlorine, ClCl ⇌ COc1ccc2c(c1)SCCCC2C(O)c1ccc(Cl)cn1 + hydrogen chloride, Cl", "type": "chlorination of the aromatic ring", "delta_h_kcal_per_mol": -27.2, "delta_g_kcal_per_mol": -26.4}
{"reaction": "COc1ccc2c(c1)SCCCC2C(O)c1ccccn1 + hydrogen peroxide, OO ⇌ COc1ccc2c(c1)S(=O)CCCC2C(O)c1ccccn1 + water, O", "type": "oxidation of the sulfur atom with hydrogen peroxide", "delta_h_kcal_per_mol": -50.6, "delta_g_kcal_per_mol": -49.0}
{"reaction": "COc1ccc2c(c1)SCCCC2C(O)c1ccccn1 + methane, C ⇌ COc1ccc2c(c1)SCCCC2C + 2-hydroxymethylpyridine, OCc1ccccn1", "type": "exchange of groups with methane", "delta_h_kcal_per_mol": 7.9, "delta_g_kcal_per_mol": 4.4}
{"reaction": "COc1ccc2c(c1)SCCCC2C(O)c1ccccn1 ⇌ COc1ccc2c(c1)SCCCC2C(=O)c1ccccn1 + hydrogen, [H][H]", "type": "loss of hydrogen from the alcohol", "delta_h_kcal_per_mol": 16.7, "delta_g_kcal_per_mol": 7.8}
{"reaction": "COc1ccc2c(c1)SCCCC2C(O)c1ccccn1 + nitric acid, O[N+](=O)[O-] ⇌ COc1ccc2c(c1)SCCCC2C(O)c1ccc([N+](=O)[O-])cn1 + water, O", "type": "nitration of the aromatic ring with nitric acid", "delta_h_kcal_per_mol": -26.4, "delta_g_kcal_per_mol": -24.6}
{"reaction": "COc1ccc2c(c1)SCCCC2C(O)c1ccccn1 + chlorine, ClCl ⇌ OC(c1ccccn1)C1CCCSc2cc(OCCl)ccc21 + hydrogen chloride, Cl", "type": "chlorination of a saturated carbon", "delta_h_kcal_per_mol": -29.4, "delta_g_kcal_per_mol": -28.4}
{"reaction": "COc1ccc2nccnc2c1 + nitric acid, O[N+](=O)[O-] ⇌ COc1ccc2nc([N+](=O)[O-])cnc2c1 + water, O", "type": "nitration of the aromatic ring with nitric acid", "delta_h_kcal_per_mol": -27.6, "delta_g_kcal_per_mol": -26.2}
{"reaction": "COc1ccc2nccnc2c1 + chlorine, ClCl ⇌ COc1ccc2nc(Cl)cnc2c1 + hydrogen chloride, Cl", "type": "chlorination of the aromatic ring", "delta_h_kcal_per_mol": -30.6, "delta_g_kcal_per_mol": -30.2}
{"reaction": "COc1ccc2nccnc2c1 + chlorine, ClCl ⇌ ClCOc1ccc2nccnc2c1 + hydrogen chloride, Cl", "type": "chlorination of a saturated carbon", "delta_h_kcal_per_mol": -29.3, "delta_g_kcal_per_mol": -28.6}
{"reaction": "COc1ccc2nccnc2c1 + nitric acid, O[N+](=O)[O-] ⇌ COc1ccc2ncc([N+](=O)[O-])nc2c1 + water, O", "type": "nitration of the aromatic ring with nitric acid", "delta_h_kcal_per_mol": -27.4, "delta_g_kcal_per_mol": -26.1}
{"reaction": "COc1ccc2nccnc2c1 + chlorine, ClCl ⇌ COc1ccc2ncc(Cl)nc2c1 + hydrogen chloride, Cl", "type": "chlorination of the aromatic ring", "delta_h_kcal_per_mol": -30.9, "delta_g_kcal_per_mol": -30.4}
{"reaction": "COc1ccc2nnc(Br)nc2c1OC1CCCOC1 + chlorine, ClCl ⇌ COc1cc(Cl)c2nnc(Br)nc2c1OC1CCCOC1 + hydrogen chloride, Cl", "type": "chlorination of the aromatic ring", "delta_h_kcal_per_mol": -25.9, "delta_g_kcal_per_mol": -25.3}
{"reaction": "COc1ccc2nnc(Br)nc2c1OC1CCCOC1 + nitric acid, O[N+](=O)[O-] ⇌ COc1c([N+](=O)[O-])cc2nnc(Br)nc2c1OC1CCCOC1 + water, O", "type": "nitration of the aromatic ring with nitric acid", "delta_h_kcal_per_mol": -22.4, "delta_g_kcal_per_mol": -21.2}
{"reaction": "COc1ccc2nnc(Br)nc2c1OC1CCCOC1 + hydrogen chloride, Cl ⇌ COc1ccc2nnc(Cl)nc2c1OC1CCCOC1 + hydrogen bromide, Br", "type": "exchange of bromine for chlorine", "delta_h_kcal_per_mol": 0.4, "delta_g_kcal_per_mol": 0.3}
{"reaction": "COc1ccc2nnc(Br)nc2c1OC1CCCOC1 + chlorine, ClCl ⇌ COc1ccc2nnc(Br)nc2c1OC1CCC(Cl)OC1 + hydrogen chloride, Cl", "type": "chlorination of a saturated carbon", "delta_h_kcal_per_mol": -34.8, "delta_g_kcal_per_mol": -33.7}
{"reaction": "COc1ccc2nnc(Br)nc2c1OC1CCCOC1 + nitric acid, O[N+](=O)[O-] ⇌ COc1cc([N+](=O)[O-])c2nnc(Br)nc2c1OC1CCCOC1 + water, O", "type": "nitration of the aromatic ring with nitric acid", "delta_h_kcal_per_mol": -20.4, "delta_g_kcal_per_mol": -19.0}
{"reaction": "COc1ccc2nnc(Br)nc2c1OC1CCCOC1 + chlorine, ClCl ⇌ ClCOc1ccc2nnc(Br)nc2c1OC1CCCOC1 + hydrogen chloride, Cl", "type": "chlorination of a saturated carbon", "delta_h_kcal_per_mol": -31.4, "delta_g_kcal_per_mol": -30.3}
{"reaction": "COc1ccc2nnc(Br)nc2c1OC1CCCOC1 + chlorine, ClCl ⇌ COc1c(Cl)cc2nnc(Br)nc2c1OC1CCCOC1 + hydrogen chloride, Cl", "type": "chlorination of the aromatic ring", "delta_h_kcal_per_mol": -27.2, "delta_g_kcal_per_mol": -26.1}
{"reaction": "COc1ccc2onc(C#CBr)c2c1S(N)(=O)=O + hydrogen, [H][H] ⇌ COc1ccc2onc(C=CBr)c2c1S(N)(=O)=O", "type": "hydrogenation of the C#C bond to C=C", "delta_h_kcal_per_mol": -47.8, "delta_g_kcal_per_mol": -39.4}
{"reaction": "COc1ccc2onc(C#CBr)c2c1S(N)(=O)=O + hydrogen chloride, Cl ⇌ COc1ccc2onc(C#CCl)c2c1S(N)(=O)=O + hydrogen bromide, Br", "type": "exchange of bromine for chlorine", "delta_h_kcal_per_mol": 4.0, "delta_g_kcal_per_mol": 3.3}
{"reaction": "COc1ccc2onc(C#CBr)c2c1S(N)(=O)=O + nitric acid, O[N+](=O)[O-] ⇌ COc1cc([N+](=O)[O-])c2onc(C#CBr)c2c1S(N)(=O)=O + water, O", "type": "nitration of the aromatic ring with nitric acid", "delta_h_kcal_per_mol": -20.6, "delta_g_kcal_per_mol": -19.2}
{"reaction": "COc1ccc2onc(C#CBr)c2c1S(N)(=O)=O + chlorine, ClCl ⇌ NS(=O)(=O)c1c(OCCl)ccc2onc(C#CBr)c12 + hydrogen chloride, Cl", "type": "chlorination of a saturated carbon", "delta_h_kcal_per_mol": -29.7, "delta_g_kcal_per_mol": -28.9}
{"reaction": "COc1ccc2onc(C#CBr)c2c1S(N)(=O)=O + chlorine, ClCl ⇌ COc1cc(Cl)c2onc(C#CBr)c2c1S(N)(=O)=O + hydrogen chloride, Cl", "type": "chlorination of the aromatic ring", "delta_h_kcal_per_mol": -24.0, "delta_g_kcal_per_mol": -23.8}
{"reaction": "COc1ccc2onc(C#CBr)c2c1S(N)(=O)=O + nitric acid, O[N+](=O)[O-] ⇌ COc1c([N+](=O)[O-])cc2onc(C#CBr)c2c1S(N)(=O)=O + water, O", "type": "nitration of the aromatic ring with nitric acid", "delta_h_kcal_per_mol": -20.2, "delta_g_kcal_per_mol": -19.1}
{"reaction": "COc1ccc2onc(C#CBr)c2c1S(N)(=O)=O + methane, C ⇌ bromoacetylene, C#CBr + COc1ccc2onc(C)c2c1S(N)(=O)=O", "type": "exchange of groups with methane", "delta_h_kcal_per_mol": 2.2, "delta_g_kcal_per_mol": 1.0}
{"reaction": "COc1ccc2onc(C#CBr)c2c1S(N)(=O)=O + chlorine, ClCl ⇌ COc1c(Cl)cc2onc(C#CBr)c2c1S(N)(=O)=O + hydrogen chloride, Cl", "type": "chlorination of the aromatic ring", "delta_h_kcal_per_mol": -24.6, "delta_g_kcal_per_mol": -24.3}
{"reaction": "COc1cccc(C(Cl)C(=O)OCC(F)F)c1CCO + chlorine, ClCl ⇌ COc1cccc(C(Cl)C(=O)OCC(F)F)c1CC(O)Cl + hydrogen chloride, Cl", "type": "chlorination of a saturated carbon", "delta_h_kcal_per_mol": -33.4, "delta_g_kcal_per_mol": -32.5}
{"reaction": "COc1cccc(C(Cl)C(=O)OCC(F)F)c1CCO + nitric acid, O[N+](=O)[O-] ⇌ COc1c([N+](=O)[O-])ccc(C(Cl)C(=O)OCC(F)F)c1CCO + water, O", "type": "nitration of the aromatic ring with nitric acid", "delta_h_kcal_per_mol": -21.7, "delta_g_kcal_per_mol": -20.9}
{"reaction": "COc1cccc(C(Cl)C(=O)OCC(F)F)c1CCO ⇌ COc1cccc(C(Cl)C(=O)OCC(F)F)c1CC=O + hydrogen, [H][H]", "type": "loss of hydrogen from the alcohol", "delta_h_kcal_per_mol": 14.9, "delta_g_kcal_per_mol": 6.1}
{"reaction": "COc1cccc(C(Cl)C(=O)OCC(F)F)c1CCO + nitric acid, O[N+](=O)[O-] ⇌ COc1cc([N+](=O)[O-])cc(C(Cl)C(=O)OCC(F)F)c1CCO + water, O", "type": "nitration of the aromatic ring with nitric acid", "delta_h_kcal_per_mol": -30.5, "delta_g_kcal_per_mol": -28.2}
{"reaction": "COc1cccc(C(Cl)C(=O)OCC(F)F)c1CCO ⇌ C=Cc1c(OC)cccc1C(Cl)C(=O)OCC(F)F + water, O", "type": "loss of water", "delta_h_kcal_per_mol": 11.0, "delta_g_kcal_per_mol": -0.6}
{"reaction": "COc1cccc(C(Cl)C(=O)OCC(F)F)c1CCO + chlorine, ClCl ⇌ COc1cccc(C(Cl)C(=O)OC(Cl)C(F)F)c1CCO + hydrogen chloride, Cl", "type": "chlorination of a saturated carbon", "delta_h_kcal_per_mol": -27.6, "delta_g_kcal_per_mol": -27.0}
{"reaction": "COc1cccc(C(Cl)C(=O)OCC(F)F)c1CCO + methane, C ⇌ CC(=O)OCC(F)F + COc1cccc(CCl)c1CCO", "type": "exchange of groups with methane", "delta_h_kcal_per_mol": -1.5, "delta_g_kcal_per_mol": -5.9}
{"reaction": "COc1cccc(C(Cl)C(=O)OCC(F)F)c1CCO + water, O ⇌ COc1cccc(C(O)C(=O)OCC(F)F)c1CCO + hydrogen chloride, Cl", "type": "exchange of chlorine for hydroxyl", "delta_h_kcal_per_mol": 1.3, "delta_g_kcal_per_mol": 1.5}
{"reaction": "COc1cccc(CCN2CCCC3CCCCCC32)c1 + methane, C ⇌ CCN1CCCC2CCCCCC21 + COc1cccc(C)c1", "type": "exchange of groups with methane", "delta_h_kcal_per_mol": 3.7, "delta_g_kcal_per_mol": -0.4}
{"reaction": "COc1cccc(CCN2CCCC3CCCCCC32)c1 + chlorine, ClCl ⇌ COc1cccc(CCN2CCCC3CCC(Cl)CCC32)c1 + hydrogen chloride, Cl", "type": "chlorination of a saturated carbon", "delta_h_kcal_per_mol": -30.8, "delta_g_kcal_per_mol": -30.6}
{"reaction": "COc1cccc(CCN2CCCC3CCCCCC32)c1 + chlorine, ClCl ⇌ COc1cc(CCN2CCCC3CCCCCC32)ccc1Cl + hydrogen chloride, Cl", "type": "chlorination of the aromatic ring", "delta_h_kcal_per_mol": -28.6, "delta_g_kcal_per_mol": -27.7}
{"reaction": "COc1cccc(CCN2CCCC3CCCCCC32)c1 + chlorine, ClCl ⇌ COc1cc(Cl)cc(CCN2CCCC3CCCCCC32)c1 + hydrogen chloride, Cl", "type": "chlorination of the aromatic ring", "delta_h_kcal_per_mol": -26.5, "delta_g_kcal_per_mol": -26.2}
{"reaction": "COc1cccc(CCN2CCCC3CCCCCC32)c1 + nitric acid, O[N+](=O)[O-] ⇌ COc1cc(CCN2CCCC3CCCCCC32)cc([N+](=O)[O-])c1 + water, O", "type": "nitration of the aromatic ring with nitric acid", "delta_h_kcal_per_mol": -28.1, "delta_g_kcal_per_mol": -26.9}
{"reaction": "COc1cccc(CCN2CCCC3CCCCCC32)c1 + methane, C ⇌ CCc1cccc(OC)c1 + CN1CCCC2CCCCCC21", "type": "exchange of groups with methane", "delta_h_kcal_per_mol": 5.3, "delta_g_kcal_per_mol": 1.3}
{"reaction": "COc1cccc(CCN2CCCC3CCCCCC32)c1 + nitric acid, O[N+](=O)[O-] ⇌ COc1cccc(CCN2CCCC3CCCCCC32)c1[N+](=O)[O-] + water, O", "type": "nitration of the aromatic ring with nitric acid", "delta_h_kcal_per_mol": -25.5, "delta_g_kcal_per_mol": -24.4}
{"reaction": "COc1cccc(CCN2CCCC3CCCCCC32)c1 + chlorine, ClCl ⇌ COc1cccc(CCN2CCC(Cl)C3CCCCCC32)c1 + hydrogen chloride, Cl", "type": "chlorination of a saturated carbon", "delta_h_kcal_per_mol": -31.4, "delta_g_kcal_per_mol": -30.9}
{"reaction": "COc1cccc(CCc2ccc3nnncc3n2)c1 + nitric acid, O[N+](=O)[O-] ⇌ COc1cccc(CCc2cc([N+](=O)[O-])c3nnncc3n2)c1 + water, O", "type": "nitration of the aromatic ring with nitric acid", "delta_h_kcal_per_mol": -20.5, "delta_g_kcal_per_mol": -19.0}
{"reaction": "COc1cccc(CCc2ccc3nnncc3n2)c1 + nitric acid, O[N+](=O)[O-] ⇌ COc1cc(CCc2ccc3nnncc3n2)ccc1[N+](=O)[O-] + water, O", "type": "nitration of the aromatic ring with nitric acid", "delta_h_kcal_per_mol": -23.7, "delta_g_kcal_per_mol": -22.3}
{"reaction": "COc1cccc(CCc2ccc3nnncc3n2)c1 + chlorine, ClCl ⇌ ClCOc1cccc(CCc2ccc3nnncc3n2)c1 + hydrogen chloride, Cl", "type": "chlorination of a saturated carbon", "delta_h_kcal_per_mol": -30.1, "delta_g_kcal_per_mol": -29.2}
{"reaction": "COc1cccc(CCc2ccc3nnncc3n2)c1 + chlorine, ClCl ⇌ COc1cccc(CCc2ccc3nnncc3n2)c1Cl + hydrogen chloride, Cl", "type": "chlorination of the aromatic ring", "delta_h_kcal_per_mol": -26.6, "delta_g_kcal_per_mol": -26.3}
{"reaction": "COc1cccc(CCc2ccc3nnncc3n2)c1 + methane, C ⇌ CCc1ccc2nnncc2n1 + COc1cccc(C)c1", "type": "exchange of groups with methane", "delta_h_kcal_per_mol": 5.2, "delta_g_kcal_per_mol": 0.8}
{"reaction": "COc1cccc(CCc2ccc3nnncc3n2)c1 + chlorine, ClCl ⇌ COc1cccc(C(Cl)Cc2ccc3nnncc3n2)c1 + hydrogen chloride, Cl", "type": "chlorination of a saturated carbon", "delta_h_kcal_per_mol": -29.0, "delta_g_kcal_per_mol": -28.3}
{"reaction": "COc1cccc(CCc2ccc3nnncc3n2)c1 + methane, C ⇌ CCc1cccc(OC)c1 + Cc1ccc2nnncc2n1", "type": "exchange of groups with methane", "delta_h_kcal_per_mol": 5.1, "delta_g_kcal_per_mol": 0.8}
{"reaction": "COc1cccc(CCc2ccc3nnncc3n2)c1 + chlorine, ClCl ⇌ COc1cc(Cl)cc(CCc2ccc3nnncc3n2)c1 + hydrogen chloride, Cl", "type": "chlorination of the aromatic ring", "delta_h_kcal_per_mol": -29.4, "delta_g_kcal_per_mol": -28.7}